Relaxed molecules: calculated positions (Å); atoms in no particular order

{"atoms": ["H", "C", "H", "S", "C", "H", "C", "C", "C", "H", "H", "H", "H", "C", "C", "N", "H", "N", "O", "H", "C", "H"],
 "positions": [[-1.309, -3.728, 0.952], [-0.974, -2.424, -1.995], [-0.986, -1.374, 1.644], [1.375, 2.721, 0.599], [-0.773, -0.669, -0.383], [2.872, 0.979, 1.23], [-1.154, -2.96, 0.206], [2.149, 1.597, 1.763], [-0.531, 0.742, -0.002], [2.655, 2.202, 2.511], [1.41, 0.946, -1.106], [-0.895, 1.051, 0.972], [-0.944, 2.617, -0.641], [0.688, 1.445, -0.471], [-0.781, -1.078, -1.712], [-0.597, 1.756, -1.066], [-0.658, -0.355, -2.505], [-1.156, -3.367, -1.065], [0.193, 3.316, 1.275], [-0.988, -2.765, -3.022], [-0.971, -1.639, 0.595], [1.375, 0.986, 2.222]]}

Bonds of each atom but hydrogen, with their lengths:
C2: C15 1.389, N18 1.337, H20 1.082
S4: C8 1.794, C14 1.801, O19 1.486
C5: C9 1.481, C15 1.391, C21 1.392
C7: H1 1.082, N18 1.335, C21 1.389
C8: S4 1.794, H6 1.090, H10 1.087, H22 1.088
C9: C5 1.481, H12 1.085, C14 1.483, N16 1.471
C14: S4 1.801, C9 1.483, H11 1.083, N16 1.450
C15: C2 1.389, C5 1.391, H17 1.080
N16: C9 1.471, H13 1.021, C14 1.450
N18: C2 1.337, C7 1.335
O19: S4 1.486
C21: H3 1.082, C5 1.392, C7 1.389

Double bond: S4=O19
Aromatic bonds: C2:C15, C2:N18, C5:C15, C5:C21, C7:N18, C7:C21

SMILES: C[S@](=O)[C@@H]1N[C@H]1c1ccncc1

Atoms in the order of the SMILES: C8, S4, O19, C14, N16, C9, C5, C21, C7, N18, C2, C15

{"atoms": ["H", "C", "O", "O", "H", "C", "O", "C", "C", "H", "H", "C", "C", "C", "C", "C", "H", "H", "H", "C", "H", "H", "C", "H", "H", "C", "H", "C", "C", "H", "H"],
 "positions": [[-0.879, -1.014, 1.031], [0.202, 0.828, 1.303], [-2.054, 0.591, 0.477], [-2.534, -0.242, 2.515], [-3.97, 2.187, 1.226], [-0.321, -0.275, -0.9], [1.716, -0.917, 2.027], [-2.847, 0.41, 1.552], [3.016, -1.294, 1.89], [2.915, 1.489, 0.174], [1.48, -2.481, -2.744], [1.569, 0.255, 1.343], [3.696, -0.396, 1.139], [-0.09, 0.487, -3.178], [-0.571, 0.676, -1.888], [0.421, -1.41, -1.219], [3.296, -2.204, 2.388], [0.623, -2.148, -0.452], [-4.777, 0.966, 2.24], [2.749, 0.616, 0.78], [1.024, -0.791, -4.495], [-1.154, 1.553, -1.647], [-4.153, 1.125, 1.369], [-0.296, 1.227, -3.94], [4.738, -0.444, 0.877], [0.651, -0.647, -3.491], [-0.188, 0.952, 2.315], [0.907, -1.596, -2.508], [-0.77, -0.06, 0.517], [-4.65, 0.751, 0.477], [0.247, 1.805, 0.822]]}

Bonds of each atom but hydrogen, with their lengths:
C2: C12 1.483, H27 1.092, C29 1.533, H31 1.090
O3: C8 1.348, C29 1.440
O4: C8 1.204
C6: C15 1.394, C16 1.393, C29 1.502
O7: C9 1.360, C12 1.365
C8: O3 1.348, O4 1.204, C23 1.500
C9: O7 1.360, C13 1.354, H17 1.074
C12: C2 1.483, O7 1.365, C20 1.356
C13: C9 1.354, C20 1.432, H25 1.076
C14: C15 1.390, H24 1.082, C26 1.390
C15: C6 1.394, C14 1.390, H22 1.080
C16: C6 1.393, H18 1.083, C28 1.390
C20: H10 1.076, C12 1.356, C13 1.432
C23: H5 1.087, C8 1.500, H19 1.083, H30 1.087
C26: C14 1.390, H21 1.081, C28 1.390
C28: H11 1.080, C16 1.390, C26 1.390
C29: H1 1.089, C2 1.533, O3 1.440, C6 1.502

Double bond: O4=C8
Aromatic bonds: C6:C15, C6:C16, O7:C9, O7:C12, C9:C13, C12:C20, C13:C20, C14:C15, C14:C26, C16:C28, C26:C28

SMILES: CC(=O)O[C@H](Cc1ccco1)c1ccccc1

Atoms in the order of the SMILES: C23, C8, O4, O3, C29, C2, C12, C20, C13, C9, O7, C6, C16, C28, C26, C14, C15